**Enthalpies of isomers (computed, isolated molecules, 298.15 K)**

C7H14O2 (±0.008 eV):

| isomer | ΔH relative to the lowest isomer listed (eV) |
| --- | --- |
| CC(C)[C@H]1O[C@@H]1CCO | 0.000 |
| CC(C)[C@H]1O[C@H]1CCO | 0.046 |

C16H22N2O3 (±0.013 eV):

| isomer | ΔH relative to the lowest isomer listed (eV) |
| --- | --- |
| O=C(O)c1ccc(NC[C@]23CCCC[C@H]2NCOC3)cc1 | 0.000 |
| O=C(O)c1ccc(NC[C@]23CCCC[C@@H]2NCOC3)cc1 | 0.112 |

C12H11F3N4O2 (±0.013 eV):

| isomer | ΔH relative to the lowest isomer listed (eV) |
| --- | --- |
| OC[C@H](OC(F)(F)F)[C@H](c1cccnc1)c1cnncn1 | 0.000 |
| OC[C@H](OC(F)(F)F)[C@@H](c1cccnc1)c1cnncn1 | 0.037 |

C14H14O2 (±0.011 eV):

| isomer | ΔH relative to the lowest isomer listed (eV) |
| --- | --- |
| C#C[C@H](/C=C/c1ccc(OC)cc1)OC=C | 0.000 |
| C#C[C@H](/C=C\c1ccc(OC)cc1)OC=C | 0.048 |

C11H19Cl (±0.02 eV):

| isomer | ΔH relative to the lowest isomer listed (eV) |
| --- | --- |
| ClC1CC[C@H]2CCCC[C@@H]2CC1 | 0.000 |
| ClC[C@@H]1CC[C@@H](C2CCC2)CC1 | 0.867 |
| C=C[C@H](CCl)C[C@H](C=C)C(C)C | 1.518 |

C7H15NOS (±0.009 eV):

| isomer | ΔH relative to the lowest isomer listed (eV) |
| --- | --- |
| CS/C=C/N(C)CCCO | 0.000 |
| CS/C=C\N(C)CCCO | 0.089 |